Conformers of C#CC[C@@H]1C[C@@H]1/C=C/c1ccc(C)cc1, computed (isolated molecules, atoms numbered as in the SMILES, hydrogens last, machine-learned potential, ±0.4 kJ/mol)

conformer: shape | relative energy (kJ/mol)
- 1: C2-C3-C4-C5 152°; C5-C6-C7-C8 22°; C7-C8-C9-C10 21° | 0.00
- 2: C2-C3-C4-C5 -87°; C5-C6-C7-C8 150°; C7-C8-C9-C10 9° | 1.05
- 3: C2-C3-C4-C5 -82°; C5-C6-C7-C8 17°; C7-C8-C9-C10 -175° | 2.04
- 4: C2-C3-C4-C5 -82°; C5-C6-C7-C8 16°; C7-C8-C9-C10 -177° | 2.10
- 5: C2-C3-C4-C5 164°; C5-C6-C7-C8 -125°; C7-C8-C9-C10 14° | 5.78